## Computed reaction energies (gas phase, 298.15 K, from a machine-learned potential, ±0.03 eV)

reaction: reaction enthalpy (eV)
- CC1C=CCCC1C(C)CCl ⇌ C=C(C)C1CCC=CC1C + hydrogen chloride (Cl): 0.481